# Molecules in contact, calculated (isolated molecules, best geometry found, against the relaxed molecules far apart, ±0.1 kcal/mol)

pair: binding energy (kcal/mol) | closest contact
acetonitrile (CC#N) with carbon dioxide (O=C=O): 2.7 | H···O 2.76 Å

9
CC#N and O=C=O, binding energy 2.7 kcal/mol
C 1.2316 0.8230 -0.6063
C -0.1981 1.0012 -0.3838
N -1.3323 1.1226 -0.1995
H 1.7884 1.5782 -0.0585
H 1.5266 -0.1639 -0.2601
H 1.4554 0.9141 -1.6655
O -2.6106 -1.6533 1.3360
C -1.4924 -1.7515 1.0552
O -0.3687 -1.8703 0.7825